## Geometry and vibrations of C[C@@]1(NN)Cc2nncc(NS(=O)(=O)[C@@H]3CCc4[nH]ccc43)c2C1, C15H20N6O2S (calculated, isolated molecules, Å, at the energy minimum)

Frequencies (harmonic, cm-1): 38, 57, 63, 75, 92, 109, 117, 144, 172, 188, 208, 220, 235, 244, 252, 278, 280, 306, 315, 320, 344, 358, 363, 386, 461, 483, 488, 506, 532, 539, 548, 552, 569, 607, 619, 625, 633, 659, 676, 706, 730, 737, 754, 770, 792, 814, 816, 843, 865, 878, 893, 913, 928, 937, 942, 949, 952, 974, 1025, 1027, 1042, 1050, 1066, 1069, 1090, 1104, 1144, 1155, 1168, 1174, 1179, 1199, 1201, 1209, 1228, 1245, 1251, 1267, 1283, 1287, 1304, 1306, 1320, 1338, 1342, 1353, 1373, 1386, 1409, 1413, 1456, 1460, 1466, 1473, 1483, 1490, 1492, 1499, 1508, 1511, 1517, 1538, 1600, 1622, 1646, 1671, 3031, 3047, 3049, 3051, 3065, 3080, 3091, 3102, 3107, 3113, 3126, 3135, 3222, 3252, 3270, 3444, 3478, 3546, 3555, 3591
Zero-point energy: 225.4 kcal/mol
Entropy at 298.15 K (vibrations below 60 cm^-1 counted as 60): 612.7 J/(mol K)
Rotational constants (GHz): 0.359, 0.211, 0.172

44
C[C@@]1(NN)Cc2nncc(NS(=O)(=O)[C@@H]3CCc4[nH]ccc43)c2C1
H -1.86 -3.07 -1.70
C 2.92 0.62 1.56
N 0.82 -2.15 0.84
C -3.85 0.42 -0.91
H 1.76 -0.15 -1.30
C -2.57 -0.41 -0.90
C 3.38 0.43 0.09
N -2.97 -1.78 -0.59
C 0.49 -2.12 2.18
C -0.68 1.02 -0.56
H -0.01 1.47 1.84
H 1.18 -0.88 3.86
N 0.56 2.06 1.24
N 0.78 2.41 -2.43
H -3.61 1.47 -1.09
H -1.07 -0.70 0.66
O 1.85 2.24 3.30
H -4.52 0.08 -1.70
C 2.44 -0.61 -0.58
H -0.23 -2.81 2.58
H 3.01 -1.37 -1.12
H -4.36 0.34 0.05
H 1.72 3.34 -0.88
C -1.61 0.13 0.19
H -1.28 -1.12 -2.53
C -1.82 -0.21 -2.24
H 3.76 0.69 2.25
H -2.14 -3.52 -0.16
H 4.39 0.03 0.11
C 1.73 -1.16 0.61
H -2.49 0.06 -3.06
H -2.17 0.64 0.98
S 2.08 2.19 1.89
C 1.21 -1.13 2.81
C 0.98 2.60 -1.13
O 2.77 3.23 1.21
H -3.75 -2.03 -1.20
N -1.90 -2.73 -0.75
H 0.26 -2.61 0.14
C 2.00 -0.53 1.79
C 0.30 1.89 -0.12
C -0.82 0.86 -1.94
H 3.42 1.37 -0.45
N -0.12 1.51 -2.86